Acidities of COP(OC)OCOC(C)=O, computed (isolated molecules, 298.15 K, ±2 kJ/mol):

ion formed: atom; deprotonation enthalpy (kJ/mol)
[CH2-]C(=O)OCOP(OC)OC: C; 1519.2